# Electron affinities of radicals (computed, gas phase, 298.15 K, ±3 kJ/mol)

{"radical": "COCC([NH])CF", "anion": "COCC([NH-])CF", "electron_affinity_kj_per_mol": 107.5}
{"radical": "[NH]Nc1cc(CC2NC(C(F)(F)F)CS2)c(C(N)O)cc1NO", "anion": "[NH-]Nc1cc(CC2NC(C(F)(F)F)CS2)c(C(N)O)cc1NO", "electron_affinity_kj_per_mol": 112.8}
{"radical": "NNc1cc(CC2NC(C(F)(F)F)CS2)c(C(N)O)cc1N[O]", "anion": "NNc1cc(CC2NC(C(F)(F)F)CS2)c(C(N)O)cc1N[O-]", "electron_affinity_kj_per_mol": 148.0}
{"radical": "N[N]c1cc(CC2NC(C(F)(F)F)CS2)c(C(N)O)cc1NO", "anion": "N[N-]c1cc(CC2NC(C(F)(F)F)CS2)c(C(N)O)cc1NO", "electron_affinity_kj_per_mol": 166.6}
{"radical": "NNc1cc(CC2NC(C(F)(F)F)CS2)c(C(N)O)cc1[N]O", "anion": "NNc1cc(CC2NC(C(F)(F)F)CS2)c(C(N)O)cc1[N-]O", "electron_affinity_kj_per_mol": 181.4}
{"radical": "[NH]C(O)c1cc(NO)c(NN)cc1CC1NC(C(F)(F)F)CS1", "anion": "[NH-]C(O)c1cc(NO)c(NN)cc1CC1NC(C(F)(F)F)CS1", "electron_affinity_kj_per_mol": 205.0}
{"radical": "NNc1cc(CC2[N]C(C(F)(F)F)CS2)c(C(N)O)cc1NO", "anion": "NNc1cc(CC2[N-]C(C(F)(F)F)CS2)c(C(N)O)cc1NO", "electron_affinity_kj_per_mol": 227.7}
{"radical": "CC(=O)N[C](C(=O)O)c1ccccc1", "anion": "CC(=O)N[C-](C(=O)O)c1ccccc1", "electron_affinity_kj_per_mol": 234.4}
{"radical": "[CH2]S(=O)C#CCC(N)=O", "anion": "[CH2-]S(=O)C#CCC(N)=O", "electron_affinity_kj_per_mol": 242.9}
{"radical": "CS(=O)C#C[CH]C(N)=O", "anion": "CS(=O)C#C[CH-]C(N)=O", "electron_affinity_kj_per_mol": 266.3}
{"radical": "NNc1cc(CC2NC(C(F)(F)F)CS2)c(C(N)[O])cc1NO", "anion": "NNc1cc(CC2NC(C(F)(F)F)CS2)c(C(N)[O-])cc1NO", "electron_affinity_kj_per_mol": 273.8}
{"radical": "COC(=O)[CH]C(O)(O)c1ccc([N+](=O)[O-])cc1", "anion": "COC(=O)[CH-]C(O)(O)c1ccc([N+](=O)[O-])cc1", "electron_affinity_kj_per_mol": 276.7}
{"radical": "[C]#CCOC1CC1", "anion": "[C-]#CCOC1CC1", "electron_affinity_kj_per_mol": 304.7}
{"radical": "COC(=O)CC([O])(O)c1ccc([N+](=O)[O-])cc1", "anion": "COC(=O)CC([O-])(O)c1ccc([N+](=O)[O-])cc1", "electron_affinity_kj_per_mol": 324.1}
{"radical": "COc1ccc(C([O])=O)nc1", "anion": "COc1ccc(C(=O)[O-])nc1", "electron_affinity_kj_per_mol": 333.8}
{"radical": "CS(=O)C#CCC([NH])=O", "anion": "CS(=O)C#CCC([NH-])=O", "electron_affinity_kj_per_mol": 336.3}
{"radical": "CC(=O)[N]C(C(=O)O)c1ccccc1", "anion": "CC(=O)[N-]C(C(=O)O)c1ccccc1", "electron_affinity_kj_per_mol": 366.2}
{"radical": "CC(=O)NC(C([O])=O)c1ccccc1", "anion": "CC(=O)NC(C(=O)[O-])c1ccccc1", "electron_affinity_kj_per_mol": 402.5}